# Geometry, calculated (isolated molecules, Å, at the energy minimum)

## O=C(CO)CCCO, C5H10O3

Rotational constants (GHz): 3.947, 1.023, 0.984

18
O=C(CO)CCCO C5H10O3
O -1.072 0.718 -1.282
C -0.831 -0.321 -0.702
C -1.970 -1.244 -0.335
O -3.193 -0.766 -0.814
C 0.560 -0.759 -0.332
C 1.574 0.375 -0.321
C 1.306 1.386 0.773
O 1.303 0.688 2.016
H -1.759 -2.239 -0.737
H -1.983 -1.334 0.757
H -2.991 0.085 -1.225
H 0.527 -1.257 0.637
H 0.848 -1.521 -1.062
H 1.565 0.891 -1.280
H 2.570 -0.044 -0.174
H 2.088 2.149 0.763
H 0.345 1.876 0.605
H 1.114 1.315 2.715

## CS(=O)(=O)c1cocc1CN, C6H9NO3S

Rotational constants (GHz): 1.325, 0.943, 0.652

20
CS(=O)(=O)c1cocc1CN C6H9NO3S
C -1.176 0.434 -2.047
S -0.231 1.545 -1.061
O 0.552 2.372 -1.932
O -1.112 2.136 -0.097
C 0.880 0.517 -0.200
C 2.204 0.434 -0.484
O 2.822 -0.374 0.402
C 1.863 -0.809 1.272
C 0.647 -0.299 0.965
C -0.643 -0.533 1.676
N -1.541 -1.339 0.842
H -0.517 -0.036 -2.772
H -1.635 -0.294 -1.381
H -1.924 1.045 -2.546
H 2.809 0.896 -1.241
H 2.203 -1.459 2.057
H -1.127 0.427 1.849
H -0.429 -0.983 2.651
H -2.454 -1.394 1.274
H -1.189 -2.285 0.774